# Conformers of Nc1nsnc1O (computed, gas phase, atoms numbered as in the SMILES, hydrogens last, ±0.4 kJ/mol)

{"conformer": "1", "shape": "H8-N1-C2-N3 -157°; N5-C6-O7-H10 0°", "relative_energy_kj_per_mol": 0.0}
{"conformer": "2", "shape": "H8-N1-C2-N3 -122°; N5-C6-O7-H10 -160°", "relative_energy_kj_per_mol": 18.1}